## Vibrations (calculated, gas phase, harmonic)

### C=COC(=O)c1nc(F)c2c(n1)N[C@H](NN)C[C@H]2Cl, C10H11ClFN5O2

Frequencies (harmonic, cm-1): 5, 45, 53, 74, 79, 85, 113, 129, 144, 184, 202, 231, 241, 253, 272, 287, 333, 392, 403, 445, 460, 495, 525, 550, 562, 598, 614, 642, 676, 698, 717, 725, 756, 798, 809, 833, 842, 893, 921, 923, 956, 987, 1012, 1021, 1034, 1106, 1115, 1160, 1171, 1194, 1210, 1228, 1264, 1270, 1300, 1301, 1320, 1322, 1352, 1372, 1380, 1416, 1427, 1432, 1475, 1481, 1522, 1557, 1614, 1660, 1682, 1700, 1811, 3030, 3068, 3130, 3133, 3177, 3237, 3280, 3480, 3495, 3588, 3602
Zero-point energy: 586.6 kJ/mol
Entropy at 298.15 K (vibrations below 60 cm^-1 counted as 60): 569.6 J/(mol K)
Rotational constants (GHz): 0.596, 0.187, 0.150

### CS(=O)(=O)N1CC[C@H](Cl)C1, C5H10ClNO2S

Frequencies (harmonic, cm-1): 57, 67, 146, 182, 203, 221, 313, 331, 339, 356, 387, 468, 524, 571, 627, 723, 773, 818, 877, 933, 953, 978, 979, 1000, 1045, 1096, 1111, 1186, 1195, 1208, 1239, 1254, 1291, 1314, 1335, 1358, 1368, 1391, 1408, 1456, 1468, 1485, 1519, 1531, 3040, 3051, 3062, 3064, 3126, 3134, 3143, 3144, 3168, 3172
Zero-point energy: 419.8 kJ/mol
Entropy at 298.15 K (vibrations below 60 cm^-1 counted as 60): 417.8 J/(mol K)
Rotational constants (GHz): 1.827, 0.713, 0.654

### C=C/C=C/C(=O)CCl, C6H7ClO

Frequencies (harmonic, cm-1): 52, 52, 112, 164, 176, 230, 336, 364, 496, 552, 623, 680, 799, 869, 906, 941, 946, 966, 990, 1042, 1125, 1193, 1232, 1277, 1304, 1318, 1340, 1459, 1469, 1640, 1676, 1746, 3086, 3152, 3161, 3170, 3176, 3186, 3250
Zero-point energy: 300.6 kJ/mol
Entropy at 298.15 K (vibrations below 60 cm^-1 counted as 60): 396.3 J/(mol K)
Rotational constants (GHz): 3.431, 0.737, 0.626